Reaction enthalpies from bond strengths, calculated (gas phase, 298.15 K, bond dissociation enthalpies in kJ/mol, ±2 kJ/mol)

CC(C)c1cnoc1 + hydrogen bromide, Br → CC(C)Br + c1cnoc1: ΔH 15.7 kJ/mol
  broken: C-C in CC(C)c1cnoc1 457.6, Br-H in hydrogen bromide, Br 364.7
  formed: C-Br in CC(C)Br 297.8, C-H in c1cnoc1 508.8